**Enthalpies of homolysis, calculated (gas phase, 298.15 K, from a machine-learned potential, ±2 kJ/mol)**

**N#CC1CC(C=O)C(=O)O1**

bond: radicals formed | enthalpy of homolysis (kJ/mol)
- C-C: N#CC1C[CH]C(=O)O1 + formyl radical ([CH]=O) | 323.2
- C-H: N#C[C]1CC(C=O)C(=O)O1 + hydrogen atom ([H]) | 373.0
- C-H: N#CC1C[C](C=O)C(=O)O1 + hydrogen atom ([H]) | 374.0
- C-H: N#CC1CC([C]=O)C(=O)O1 + hydrogen atom ([H]) | 387.5
- C-H: N#CC1[CH]C(C=O)C(=O)O1 + hydrogen atom ([H]) | 425.1
- C-C: [C]#N + O=CC1C[CH]OC1=O | 470.2

**N#CC1CC(CO)OC1=O**

- C-H: N#C[C]1CC(CO)OC1=O + hydrogen atom ([H]) | 367.5
- C-C: N#CC1C[CH]OC1=O + [CH2]O | 368.6
- C-H: N#CC1CC([CH]O)OC1=O + hydrogen atom ([H]) | 400.6
- C-O: [CH2]C1CC(C#N)C(=O)O1 + hydroxyl radical ([OH]) | 402.8
- C-H: N#CC1C[C](CO)OC1=O + hydrogen atom ([H]) | 409.2
- C-H: N#CC1[CH]C(CO)OC1=O + hydrogen atom ([H]) | 422.0
- O-H: N#CC1CC(C[O])OC1=O + hydrogen atom ([H]) | 447.8
- C-C: [C]#N + O=C1[CH]CC(CO)O1 | 459.0

**N#CC1CC(Cc2ccccc2)OC1=O**

- C-C: N#CC1C[CH]OC1=O + benzyl radical ([CH2]c1ccccc1) | 335.8
- C-H: N#C[C]1CC(Cc2ccccc2)OC1=O + hydrogen atom ([H]) | 369.3
- C-H: N#CC1CC([CH]c2ccccc2)OC1=O + hydrogen atom ([H]) | 384.7
- C-H: N#CC1C[C](Cc2ccccc2)OC1=O + hydrogen atom ([H]) | 409.2
- C-H: N#CC1[CH]C(Cc2ccccc2)OC1=O + hydrogen atom ([H]) | 420.7
- C-C: [CH2]C1CC(C#N)C(=O)O1 + phenyl radical ([c]1ccccc1) | 443.9
- C-C: [C]#N + O=C1[CH]CC(Cc2ccccc2)O1 | 465.4
- C-H: N#CC1CC(Cc2c[c]ccc2)OC1=O + hydrogen atom ([H]) | 473.3
- C-H: N#CC1CC(Cc2cc[c]cc2)OC1=O + hydrogen atom ([H]) | 473.7
- C-H: N#CC1CC(Cc2[c]cccc2)OC1=O + hydrogen atom ([H]) | 474.5

**N#CC1CC(N)C(=O)O1**

- C-H: N#CC1C[C](N)C(=O)O1 + hydrogen atom ([H]) | 338.0
- C-N: N#CC1C[CH]C(=O)O1 + amino radical ([NH2]) | 344.0
- C-H: N#C[C]1CC(N)C(=O)O1 + hydrogen atom ([H]) | 372.7
- N-H: N#CC1CC([NH])C(=O)O1 + hydrogen atom ([H]) | 423.6
- C-H: N#CC1[CH]C(N)C(=O)O1 + hydrogen atom ([H]) | 425.7
- C-C: [C]#N + NC1C[CH]OC1=O | 472.1